## Computed heats of reaction (isolated molecules, 298.15 K, ±0.02 eV)

reaction	reaction enthalpy (eV)	Gibbs energy of reaction (eV)
CCCOCCN + ClCl -> CCCOC(Cl)CN + Cl	-1.535	-1.497